**Heats of reaction (calculated, gas phase, 298.15 K, ±0.5 kcal/mol)**

reaction,ΔH (kcal/mol),Gibbs energy of reaction (kcal/mol)
ON=C(O)CC1CO1 + [H][H] → ONC(O)CC1CO1,-9.1,-0.3